Bonds broken and formed (calculated, gas phase, 298.15 K, bond dissociation enthalpies in kJ/mol, ±2 kJ/mol)

Cc1cnccc1Cl + S -> CS + Clc1ccncc1
Broken: C-C in Cc1cnccc1Cl 447, S-H in S 380
Formed: C-S in CS 311, C-H in Clc1ccncc1 481
ΔH = 827 - 792 = 35 kJ/mol